## Conformers (computed, isolated molecules, atoms numbered as in the SMILES, hydrogens last, ±0.4 kJ/mol)

### C=CCCOC(=O)/C=C\N(C)C

conformer: shape | relative energy (kJ/mol)
1: C1-C2-C3-C4 -118°; C2-C3-C4-O5 64°; C3-C4-O5-C6 -97°; C4-O5-C6-O7 -4°; O5-C6-C8-C9 -168° | 0.00
2: C1-C2-C3-C4 -122°; C2-C3-C4-O5 -60°; C3-C4-O5-C6 -83°; C4-O5-C6-O7 0°; O5-C6-C8-C9 -169° | 1.41
3: C1-C2-C3-C4 -120°; C2-C3-C4-O5 -60°; C3-C4-O5-C6 -82°; C4-O5-C6-O7 -3°; O5-C6-C8-C9 171° | 1.67
4: C1-C2-C3-C4 -121°; C2-C3-C4-O5 57°; C3-C4-O5-C6 78°; C4-O5-C6-O7 4°; O5-C6-C8-C9 -171° | 1.85
5: C1-C2-C3-C4 115°; C2-C3-C4-O5 179°; C3-C4-O5-C6 -83°; C4-O5-C6-O7 -1°; O5-C6-C8-C9 -171° | 2.83

### C=CCCOC(=O)/C=C\P(C)C

1: C1-C2-C3-C4 -117°; C2-C3-C4-O5 64°; C3-C4-O5-C6 -96°; C4-O5-C6-O7 -5°; O5-C6-C8-C9 -176° | 0.00
2: C1-C2-C3-C4 -114°; C2-C3-C4-O5 -178°; C3-C4-O5-C6 81°; C4-O5-C6-O7 1°; O5-C6-C8-C9 172° | 0.50
3: C1-C2-C3-C4 -119°; C2-C3-C4-O5 59°; C3-C4-O5-C6 79°; C4-O5-C6-O7 2°; O5-C6-C8-C9 177° | 0.79
4: C1-C2-C3-C4 114°; C2-C3-C4-O5 173°; C3-C4-O5-C6 83°; C4-O5-C6-O7 0°; O5-C6-C8-C9 -173° | 1.31
5: C1-C2-C3-C4 -121°; C2-C3-C4-O5 -60°; C3-C4-O5-C6 -82°; C4-O5-C6-O7 -1°; O5-C6-C8-C9 -173° | 1.45

### C=CCCOC(=O)/C=C/c1ccc(N)cc1

1: C1-C2-C3-C4 -113°; C2-C3-C4-O5 -175°; C3-C4-O5-C6 -82°; C4-O5-C6-O7 -1°; O5-C6-C8-C9 180° | 0.00
2: C1-C2-C3-C4 121°; C2-C3-C4-O5 -59°; C3-C4-O5-C6 -79°; C4-O5-C6-O7 -2°; O5-C6-C8-C9 179° | 0.01
3: C1-C2-C3-C4 -117°; C2-C3-C4-O5 63°; C3-C4-O5-C6 -99°; C4-O5-C6-O7 -4°; O5-C6-C8-C9 -180° | 0.29
4: C1-C2-C3-C4 -120°; C2-C3-C4-O5 -61°; C3-C4-O5-C6 -83°; C4-O5-C6-O7 0°; O5-C6-C8-C9 180° | 0.32
5: C1-C2-C3-C4 114°; C2-C3-C4-O5 180°; C3-C4-O5-C6 -83°; C4-O5-C6-O7 -1°; O5-C6-C8-C9 -1° | 2.13

### C=CCCOC(=O)/C=C\c1ccc(N)cc1

1: C1-C2-C3-C4 -114°; C2-C3-C4-O5 -178°; C3-C4-O5-C6 82°; C4-O5-C6-O7 1°; O5-C6-C8-C9 179° | 0.00
2: C1-C2-C3-C4 121°; C2-C3-C4-O5 62°; C3-C4-O5-C6 180°; C4-O5-C6-O7 -6°; O5-C6-C8-C9 -46° | 0.33
3: C1-C2-C3-C4 -114°; C2-C3-C4-O5 64°; C3-C4-O5-C6 -96°; C4-O5-C6-O7 -6°; O5-C6-C8-C9 -165° | 1.72
4: C1-C2-C3-C4 -122°; C2-C3-C4-O5 65°; C3-C4-O5-C6 179°; C4-O5-C6-O7 -4°; O5-C6-C8-C9 -44° | 2.20

### C=CCOC(=O)C=C

1: C1-C2-C3-O4 -119°; C2-C3-O4-C5 -80°; C3-O4-C5-O6 1°; O4-C5-C7-C8 180° | 0.00
2: C1-C2-C3-O4 -124°; C2-C3-O4-C5 -179°; C3-O4-C5-O6 0°; O4-C5-C7-C8 179° | 0.59
3: C1-C2-C3-O4 0°; C2-C3-O4-C5 -180°; C3-O4-C5-O6 0°; O4-C5-C7-C8 180° | 0.74
4: C1-C2-C3-O4 -124°; C2-C3-O4-C5 -178°; C3-O4-C5-O6 0°; O4-C5-C7-C8 0° | 2.55
5: C1-C2-C3-O4 0°; C2-C3-O4-C5 -180°; C3-O4-C5-O6 0°; O4-C5-C7-C8 0° | 2.97

### C=CCOC(=O)/C=C/B(O)O

1: C1-C2-C3-O4 125°; C2-C3-O4-C5 179°; C3-O4-C5-O6 0°; O4-C5-C7-C8 -179°; C7-C8-B9-O10 -180° | 0.00
2: C1-C2-C3-O4 -116°; C2-C3-O4-C5 86°; C3-O4-C5-O6 3°; O4-C5-C7-C8 179°; C7-C8-B9-O10 169° | 3.73
3: C1-C2-C3-O4 -117°; C2-C3-O4-C5 -79°; C3-O4-C5-O6 1°; O4-C5-C7-C8 1°; C7-C8-B9-O10 -166° | 3.96
4: C1-C2-C3-O4 -125°; C2-C3-O4-C5 -178°; C3-O4-C5-O6 -1°; O4-C5-C7-C8 -3°; C7-C8-B9-O10 177° | 12.90